Bond dissociation enthalpies (computed, isolated molecules, 298.15 K, machine-learned potential, ±2 kJ/mol):

CC(C)C1C2C=CC=CC21:

bond	radicals formed	bond dissociation enthalpy (kJ/mol)
C-C	methyl radical ([CH3]) + C[CH]C1C2C=CC=CC12	361.8
C-C	isopropyl radical (C[CH]C) + [CH]1C2C=CC=CC12	409.0
C-H	[CH2]C(C)C1C2C=CC=CC21 + hydrogen atom ([H])	426.1
C-H	C[C](C)C1C2C=CC=CC21 + hydrogen atom ([H])	399.5
C-H	CC(C)[C]1C2C=CC=CC12 + hydrogen atom ([H])	440.1
C-H	CC(C)C1[C]2C=CC=CC21 + hydrogen atom ([H])	429.8
C-H	CC(C)C1C2[C]=CC=CC21 + hydrogen atom ([H])	459.0
C-H	CC(C)C1C2C=[C]C=CC21 + hydrogen atom ([H])	467.8

COC(=O)C1C2C=CC=CC21:

bond	radicals formed	bond dissociation enthalpy (kJ/mol)
C-O	methyl radical ([CH3]) + [O]C(=O)C1C2C=CC=CC21	368.0
C-O	methoxy radical (C[O]) + O=[C]C1C2C=CC=CC12	417.7
C-C	CO[C]=O + [CH]1C2C=CC=CC12	441.9
C-H	[CH2]OC(=O)C1C2C=CC=CC21 + hydrogen atom ([H])	415.4
C-H	COC(=O)[C]1C2C=CC=CC12 + hydrogen atom ([H])	457.8
C-H	COC(=O)C1[C]2C=CC=CC21 + hydrogen atom ([H])	443.7
C-H	COC(=O)C1C2[C]=CC=CC21 + hydrogen atom ([H])	462.9
C-H	COC(=O)C1C2C=[C]C=CC21 + hydrogen atom ([H])	469.2